# Conformers (calculated, isolated molecules, atoms numbered as in the SMILES, hydrogens last, machine-learned potential, ±0.4 kJ/mol)

## c1nocc1C/N=N/C1CCOCC1

conformer: shape, energy above the lowest (kJ/mol)
1: C4-C5-C6-N7 -107°; C5-C6-N7-N8 -105°; N7-N8-C9-C10 124°; N8 on C9 equatorial, 0.0
2: C4-C5-C6-N7 115°; C5-C6-N7-N8 -117°; N7-N8-C9-C10 -115°; N8 on C9 equatorial, 0.1
3: C4-C5-C6-N7 -97°; C5-C6-N7-N8 -110°; N7-N8-C9-C10 122°; N8 on C9 equatorial, 0.3
4: C4-C5-C6-N7 102°; C5-C6-N7-N8 113°; N7-N8-C9-C10 -117°; N8 on C9 equatorial, 0.4
5: C4-C5-C6-N7 105°; C5-C6-N7-N8 111°; N7-N8-C9-C10 53°; N8 on C9 equatorial, 8.0

## c1nocc1O[C@@H]1CC[C@@H]2CCC[C@@H]2C1

1: C4-C5-O6-C7 1°; C5-O6-C7-C8 -76°, 0.0
2: C4-C5-O6-C7 3°; C5-O6-C7-C8 -162°, 2.7
3: C4-C5-O6-C7 -2°; C5-O6-C7-C8 -160°, 4.8
4: C4-C5-O6-C7 4°; C5-O6-C7-C8 -163°, 5.1
5: C4-C5-O6-C7 178°; C5-O6-C7-C8 -74°, 5.5

## c1nocc1O[C@@H]1CC[C@@H]2CCC[C@H]2C1

1: C4-C5-O6-C7 2°; C5-O6-C7-C8 -161°; O6 on C7 axial; C11 on C10 equatorial; C13 on C14 equatorial, 0.0
2: C4-C5-O6-C7 -1°; C5-O6-C7-C8 -77°; O6 on C7 axial; C11 on C10 equatorial; C13 on C14 equatorial, 0.2
3: C4-C5-O6-C7 -159°; C5-O6-C7-C8 -172°; O6 on C7 axial; C11 on C10 equatorial; C13 on C14 equatorial, 4.4
4: C4-C5-O6-C7 146°; C5-O6-C7-C8 -65°; O6 on C7 axial; C11 on C10 equatorial; C13 on C14 equatorial, 4.7

## c1nocc1O[C@@H]1CC[C@H]2CCC[C@@H]2C1

1: C4-C5-O6-C7 3°; C5-O6-C7-C8 -160°; O6 on C7 equatorial; C11 on C10 equatorial; C13 on C14 equatorial, 0.0
2: C4-C5-O6-C7 -174°; C5-O6-C7-C8 -163°; O6 on C7 equatorial; C11 on C10 equatorial; C13 on C14 equatorial, 4.7
3: C4-C5-O6-C7 174°; C5-O6-C7-C8 -75°; O6 on C7 equatorial; C11 on C10 equatorial; C13 on C14 equatorial, 4.8
4: C4-C5-O6-C7 127°; C5-O6-C7-C8 -70°; O6 on C7 equatorial; C11 on C10 equatorial; C13 on C14 equatorial, 5.2
5: C4-C5-O6-C7 94°; C5-O6-C7-C8 62°; O6 on C7 equatorial; C11 on C10 equatorial; C13 on C14 equatorial, 10.3

## c1nocc1O[C@@H]1CC[C@H]2CCC[C@H]2C1

1: C4-C5-O6-C7 3°; C5-O6-C7-C8 -161°; O6 on C7 equatorial; C11 on C10 equatorial; C13 on C14 axial, 0.0
2: C4-C5-O6-C7 -171°; C5-O6-C7-C8 -166°; O6 on C7 equatorial; C11 on C10 equatorial; C13 on C14 axial, 4.6
3: C4-C5-O6-C7 3°; C5-O6-C7-C8 -161°, 9.4
4: C4-C5-O6-C7 0°; C5-O6-C7-C8 -71°, 10.6
5: C4-C5-O6-C7 0°; C5-O6-C7-C8 -160°, 11.3

## c1nonc1CS[C@@H]1CCCC[C@@H]2CCO[C@@H]21

1: N4-C5-C6-S7 -111°; C5-C6-S7-C8 69°; C6-S7-C8-C9 -137°, 0.0
2: N4-C5-C6-S7 89°; C5-C6-S7-C8 52°; C6-S7-C8-C9 -155°, 2.0
3: N4-C5-C6-S7 110°; C5-C6-S7-C8 -67°; C6-S7-C8-C9 -77°, 10.5
4: N4-C5-C6-S7 -113°; C5-C6-S7-C8 56°; C6-S7-C8-C9 -179°, 12.2
5: N4-C5-C6-S7 127°; C5-C6-S7-C8 -79°; C6-S7-C8-C9 57°, 13.1